## Computed enthalpies of isomers of C16H24N4O3 (isolated molecules, 298.15 K, from a machine-learned potential, ±1.4 kJ/mol)

| isomer | relative enthalpy (kJ/mol) |
| --- | --- |
| COc1cnnc(C(=O)N[C@]23CCC[C@@H]2CCCCNC3)c1O | 0 |
| COc1cnnc(C(=O)N[C@]23CCC[C@H]2CCCCNC3)c1O | 14 |